# Conformers (calculated, gas phase, atoms numbered as in the SMILES, hydrogens last, machine-learned potential, ±0.1 kcal/mol)

## C[C@](C#Cc1nc(NO)n[nH]1)(CO)C/C=C\NCCCO

conformer,shape,energy above the lowest (kcal/mol)
1,N6-C7-N8-O9 54°; C7-N8-O9-H26 -89°; C1-C2-C12-O13 -59°; C2-C12-O13-H30 -75°; C1-C2-C14-C15 -62°; hydrogen bond O9-H···O21 1.95 Å; hydrogen bond O21-H···N6 1.89 Å,0.00
2,N6-C7-N8-O9 -57°; C7-N8-O9-H26 107°; C1-C2-C12-O13 61°; C2-C12-O13-H30 63°; C1-C2-C14-C15 -59°,3.44
3,N6-C7-N8-O9 143°; C7-N8-O9-H26 110°; C1-C2-C12-O13 68°; C2-C12-O13-H30 94°; C1-C2-C14-C15 157°; hydrogen bond O13-H···O21 2.20 Å,4.80
4,N6-C7-N8-O9 56°; C7-N8-O9-H26 -108°; C1-C2-C12-O13 -61°; C2-C12-O13-H30 79°; C1-C2-C14-C15 -59°,6.21
5,N6-C7-N8-O9 -55°; C7-N8-O9-H26 104°; C1-C2-C12-O13 168°; C2-C12-O13-H30 98°; C1-C2-C14-C15 46°; hydrogen bond O13-H···O21 1.82 Å,7.32

## COC(=O)CN(C)C(=O)CSC

conformer,shape,energy above the lowest (kcal/mol)
1,C1-O2-C3-O4 -1°; O2-C3-C5-N6 -173°; C3-C5-N6-C7 -85°; C5-N6-C8-O9 7°; N6-C8-C10-S11 78°,0.00
2,C1-O2-C3-O4 -3°; O2-C3-C5-N6 -174°; C3-C5-N6-C7 -76°; C5-N6-C8-O9 -169°; N6-C8-C10-S11 -73°,0.50
3,C1-O2-C3-O4 1°; O2-C3-C5-N6 174°; C3-C5-N6-C7 80°; C5-N6-C8-O9 -10°; N6-C8-C10-S11 73°,0.62
4,C1-O2-C3-O4 -1°; O2-C3-C5-N6 169°; C3-C5-N6-C7 -82°; C5-N6-C8-O9 -173°; N6-C8-C10-S11 73°,1.16
5,C1-O2-C3-O4 2°; O2-C3-C5-N6 1°; C3-C5-N6-C7 -82°; C5-N6-C8-O9 8°; N6-C8-C10-S11 -75°,1.88